## Calculated conformers (gas phase, atoms numbered as in the SMILES, hydrogens last, from a machine-learned potential, ±0.004 eV)

### C=CCS/C=C\C(=C)C

conformer: shape | energy above the lowest (eV)
- 1: C1-C2-C3-S4 119°; C2-C3-S4-C5 -65°; C3-S4-C5-C6 -177°; C5-C6-C7-C8 -180° | 0.000
- 2: C1-C2-C3-S4 -119°; C2-C3-S4-C5 64°; C3-S4-C5-C6 -165°; C5-C6-C7-C8 -31° | 0.031
- 3: C1-C2-C3-S4 -1°; C2-C3-S4-C5 -71°; C3-S4-C5-C6 180°; C5-C6-C7-C8 -180° | 0.046
- 4: C1-C2-C3-S4 -120°; C2-C3-S4-C5 -75°; C3-S4-C5-C6 172°; C5-C6-C7-C8 179° | 0.057
- 5: C1-C2-C3-S4 -113°; C2-C3-S4-C5 -170°; C3-S4-C5-C6 -180°; C5-C6-C7-C8 178° | 0.064

### COC(=O)c1nc(C(F)(F)S(N)(=O)=O)c(SC)s1

- 1: C1-O2-C3-O4 0°; O2-C3-C5-N6 -3°; N6-C7-C8-F9 -60°; C7-C8-S11-N12 -71°; C8-S11-N12-H22 53°; hydrogen bond N12-H···N6 2.25 Å | 0.000
- 2: C1-O2-C3-O4 0°; O2-C3-C5-N6 -177°; N6-C7-C8-F9 -178°; C7-C8-S11-N12 71°; C8-S11-N12-H22 -54°; hydrogen bond N12-H···N6 2.26 Å | 0.007
- 3: C1-O2-C3-O4 -1°; O2-C3-C5-N6 -179°; N6-C7-C8-F9 -72°; C7-C8-S11-N12 -71°; C8-S11-N12-H22 57°; hydrogen bond N12-H···N6 2.24 Å | 0.045
- 4: C1-O2-C3-O4 -1°; O2-C3-C5-N6 -2°; N6-C7-C8-F9 147°; C7-C8-S11-N12 180°; C8-S11-N12-H22 67° | 0.069
- 5: C1-O2-C3-O4 0°; O2-C3-C5-N6 2°; N6-C7-C8-F9 -148°; C7-C8-S11-N12 180°; C8-S11-N12-H22 -109° | 0.116

### CCOc1ccc(/N=C/[C@]23CCCC[C@H]2C[C@H](C(=O)O)C3)c(C)c1

- 1: C1-C2-O3-C4 -79°; C2-O3-C4-C5 -3°; C6-C7-N8-C9 -47°; N8-C9-C10-C11 112°; C16-C17-C18-O19 -105°; C9 on C10 equatorial; C21 on C10 axial; C16 on C15 equatorial | 0.000
- 2: C1-C2-O3-C4 180°; C2-O3-C4-C5 -179°; C6-C7-N8-C9 -43°; N8-C9-C10-C11 -5°; C16-C17-C18-O19 -91°; C9 on C10 axial; C21 on C10 equatorial; C16 on C15 axial | 0.004
- 3: C1-C2-O3-C4 180°; C2-O3-C4-C5 0°; C6-C7-N8-C9 -48°; N8-C9-C10-C11 128°; C16-C17-C18-O19 -10°; C9 on C10 axial; C21 on C10 equatorial; C16 on C15 axial | 0.013
- 4: C1-C2-O3-C4 179°; C2-O3-C4-C5 -179°; C6-C7-N8-C9 49°; N8-C9-C10-C11 113°; C16-C17-C18-O19 -18°; C9 on C10 equatorial; C21 on C10 axial; C16 on C15 equatorial | 0.013
- 5: C1-C2-O3-C4 -179°; C2-O3-C4-C5 -90°; C6-C7-N8-C9 -51°; N8-C9-C10-C11 123°; C16-C17-C18-O19 -98°; C9 on C10 axial; C21 on C10 equatorial; C16 on C15 axial | 0.130

### CCOc1ccc(/N=C/[C@]23CCCC[C@H]2C[C@@H](C(=O)O)C3)c(C)c1

- 1: C1-C2-O3-C4 -179°; C2-O3-C4-C5 -2°; C6-C7-N8-C9 -48°; N8-C9-C10-C11 -124°; C16-C17-C18-O19 15°; C9 on C10 equatorial; C21 on C10 axial; C16 on C15 equatorial | 0.000
- 2: C1-C2-O3-C4 78°; C2-O3-C4-C5 -175°; C6-C7-N8-C9 -44°; N8-C9-C10-C11 -122°; C16-C17-C18-O19 16°; C9 on C10 equatorial; C21 on C10 axial; C16 on C15 equatorial | 0.057
- 3: C1-C2-O3-C4 -178°; C2-O3-C4-C5 -1°; C6-C7-N8-C9 111°; N8-C9-C10-C11 -119°; C16-C17-C18-O19 12°; C9 on C10 equatorial; C21 on C10 axial; C16 on C15 equatorial | 0.092
- 4: C1-C2-O3-C4 77°; C2-O3-C4-C5 6°; C6-C7-N8-C9 122°; N8-C9-C10-C11 -120°; C16-C17-C18-O19 100°; C9 on C10 equatorial; C21 on C10 axial; C16 on C15 equatorial | 0.134
- 5: C1-C2-O3-C4 -79°; C2-O3-C4-C5 -3°; C6-C7-N8-C9 -45°; N8-C9-C10-C11 131°; C16-C17-C18-O19 -117°; C9 on C10 axial; C21 on C10 equatorial; C16 on C15 axial | 0.136

### CCOc1ccc(/N=C\[C@]23CCCC[C@@H]2C[C@H](C(=O)O)C3)c(C)c1

- 1: C1-C2-O3-C4 -179°; C2-O3-C4-C5 -1°; C6-C7-N8-C9 -64°; N8-C9-C10-C11 -36°; C16-C17-C18-O19 2°; C9 on C10 axial; C21 on C10 equatorial; C16 on C15 equatorial | 0.000
- 2: C1-C2-O3-C4 179°; C2-O3-C4-C5 -180°; C6-C7-N8-C9 81°; N8-C9-C10-C11 -60°; C16-C17-C18-O19 -126°; C9 on C10 axial; C21 on C10 equatorial; C16 on C15 equatorial | 0.048
- 3: C1-C2-O3-C4 179°; C2-O3-C4-C5 180°; C6-C7-N8-C9 100°; N8-C9-C10-C11 -40°; C16-C17-C18-O19 -112°; C9 on C10 axial; C21 on C10 equatorial; C16 on C15 equatorial | 0.056
- 4: C1-C2-O3-C4 -77°; C2-O3-C4-C5 -6°; C6-C7-N8-C9 63°; N8-C9-C10-C11 -90°; C16-C17-C18-O19 0°; C9 on C10 axial; C21 on C10 equatorial; C16 on C15 equatorial | 0.080
- 5: C1-C2-O3-C4 179°; C2-O3-C4-C5 1°; C6-C7-N8-C9 -80°; N8-C9-C10-C11 -51°; C16-C17-C18-O19 8° | 0.198

### NCN(C(=O)c1ccno1)c1ccsc1

- 1: H16-N1-C2-N3 62°; N1-C2-N3-C4 -76°; C2-N3-C4-O5 1°; N3-C4-C6-C7 -160°; C2-N3-C11-C12 75° | 0.000
- 2: H16-N1-C2-N3 -59°; N1-C2-N3-C4 -76°; C2-N3-C4-O5 1°; N3-C4-C6-C7 -160°; C2-N3-C11-C12 -106° | 0.025
- 3: H16-N1-C2-N3 67°; N1-C2-N3-C4 -102°; C2-N3-C4-O5 -168°; N3-C4-C6-C7 -146°; C2-N3-C11-C12 -6° | 0.065
- 4: H16-N1-C2-N3 65°; N1-C2-N3-C4 -110°; C2-N3-C4-O5 -162°; N3-C4-C6-C7 -150°; C2-N3-C11-C12 -167° | 0.085
- 5: H16-N1-C2-N3 79°; N1-C2-N3-C4 -105°; C2-N3-C4-O5 -164°; N3-C4-C6-C7 -151°; C2-N3-C11-C12 -27° | 0.107